**Reaction enthalpies from bond strengths, computed (isolated molecules, 298.15 K, bond dissociation enthalpies in kJ/mol, from a machine-learned potential, ±2 kJ/mol)**

C=CCCP(=O)(O)O + BrBr (bromine) -> Br (hydrogen bromide) + C=CCC(Br)P(=O)(O)O: ΔH -34 kJ/mol
  broken: H-C in C=CCCP(=O)(O)O 418, Br-Br in BrBr (bromine) 192
  formed: H-Br in Br (hydrogen bromide) 365, C-Br in C=CCC(Br)P(=O)(O)O 279